Reaction thermochemistry (computed, gas phase, 298.15 K, ±3 kJ/mol)

reaction: type, ΔH (kJ/mol)
CC=Cc1cccc(OC(C)=O)c1 + O → CCC(O)c1cccc(OC(C)=O)c1: addition of water to the C=C bond, -32
CC=Cc1cccc(S(C)(=O)=O)c1 + C=CC=C → CC1CC=CCC1c1cccc(S(C)(=O)=O)c1: Diels-Alder reaction with 1,3-butadiene, -156
CC=Cc1cccc([N+](=O)[O-])c1 + O[N+](=O)[O-] → CC=Cc1ccc([N+](=O)[O-])c([N+](=O)[O-])c1 + O: nitration of the aromatic ring with nitric acid, -82
CCC=Cc1cccc(Br)c1 + O → CCCC(O)c1cccc(Br)c1: addition of water to the C=C bond, -32